Bond lengths and angles, calculated (gas phase, atoms numbered as in the SMILES, hydrogens last):

**NC(=O)C[SiH2]c1ccc(F)cc1**

{"bond": "N1-C2", "length_angstrom": 1.358}
{"bond": "C2=O3", "length_angstrom": 1.219}
{"bond": "C2-C4", "length_angstrom": 1.505}
{"bond": "C4-Si5", "length_angstrom": 1.887}
{"bond": "Si5-C6", "length_angstrom": 1.860}
{"bond": "C6:C7", "length_angstrom": 1.400}
{"bond": "C7:C8", "length_angstrom": 1.391}
{"bond": "C8:C9", "length_angstrom": 1.382}
{"bond": "C9-F10", "length_angstrom": 1.342}
{"bond": "C9:C11", "length_angstrom": 1.384}
{"bond": "C11:C12", "length_angstrom": 1.389}
{"bond": "C12:C6", "length_angstrom": 1.403}

{"angle": "N1-C2-O3", "value_degrees": 121.9}
{"angle": "N1-C2-C4", "value_degrees": 116.2}
{"angle": "O3-C2-C4", "value_degrees": 121.9}
{"angle": "C2-C4-Si5", "value_degrees": 109.0}
{"angle": "C4-Si5-C6", "value_degrees": 110.2}
{"angle": "Si5-C6-C7", "value_degrees": 120.9}
{"angle": "Si5-C6-C12", "value_degrees": 121.0}
{"angle": "C7-C6-C12", "value_degrees": 118.1}
{"angle": "C6-C7-C8", "value_degrees": 121.5}
{"angle": "C7-C8-C9", "value_degrees": 118.2}
{"angle": "C8-C9-F10", "value_degrees": 118.8}
{"angle": "C8-C9-C11", "value_degrees": 122.5}
{"angle": "F10-C9-C11", "value_degrees": 118.8}
{"angle": "C9-C11-C12", "value_degrees": 118.4}

**CN[C@@H]1[C@@H]2CC[C@H](B(O)O)C[C@@H]21**

{"bond": "C1-N2", "length_angstrom": 1.455}
{"bond": "N2-C3", "length_angstrom": 1.431}
{"bond": "C3-C4", "length_angstrom": 1.499}
{"bond": "C4-C5", "length_angstrom": 1.514}
{"bond": "C5-C6", "length_angstrom": 1.530}
{"bond": "C6-C7", "length_angstrom": 1.535}
{"bond": "C7-B8", "length_angstrom": 1.577}
{"bond": "B8-O9", "length_angstrom": 1.364}
{"bond": "B8-O10", "length_angstrom": 1.369}
{"bond": "C7-C11", "length_angstrom": 1.532}
{"bond": "C11-C12", "length_angstrom": 1.517}
{"bond": "C12-C3", "length_angstrom": 1.514}
{"bond": "C12-C4", "length_angstrom": 1.513}

{"angle": "C1-N2-C3", "value_degrees": 111.9}
{"angle": "N2-C3-C4", "value_degrees": 119.4}
{"angle": "N2-C3-C12", "value_degrees": 118.4}
{"angle": "C4-C3-C12", "value_degrees": 60.3}
{"angle": "C3-C4-C5", "value_degrees": 123.1}
{"angle": "C3-C4-C12", "value_degrees": 60.3}
{"angle": "C5-C4-C12", "value_degrees": 120.2}
{"angle": "C4-C5-C6", "value_degrees": 115.1}
{"angle": "C5-C6-C7", "value_degrees": 111.4}
{"angle": "C6-C7-B8", "value_degrees": 110.4}
{"angle": "C6-C7-C11", "value_degrees": 108.9}
{"angle": "B8-C7-C11", "value_degrees": 113.8}
{"angle": "C7-B8-O9", "value_degrees": 118.7}
{"angle": "C7-B8-O10", "value_degrees": 124.1}

**OC/C=C/CF**

{"bond": "O1-C2", "length_angstrom": 1.421}
{"bond": "C2-C3", "length_angstrom": 1.494}
{"bond": "C3=C4", "length_angstrom": 1.333}
{"bond": "C4-C5", "length_angstrom": 1.488}
{"bond": "C5-F6", "length_angstrom": 1.392}

{"angle": "O1-C2-C3", "value_degrees": 111.7}
{"angle": "C2-C3-C4", "value_degrees": 123.6}
{"angle": "C3-C4-C5", "value_degrees": 123.4}
{"angle": "C4-C5-F6", "value_degrees": 109.7}